## Computed geometry (gas phase, Å, at the energy minimum)

45
C17H21N3O4
H 0.862 -0.769 -3.392
C 0.414 -1.144 -2.471
H 1.444 0.192 5.205
C -0.347 3.962 -2.903
C 0.596 -1.674 2.778
C 1.990 -1.943 2.913
C 0.261 -0.753 3.741
N -0.349 -3.727 1.996
C 0.674 -0.157 -1.331
N 1.394 -0.458 4.445
H 3.433 -1.087 4.381
O -1.592 -4.265 1.496
C -1.650 5.507 -1.097
H 0.893 -4.118 -1.242
C 0.220 -3.339 -1.606
O 1.049 -2.386 -2.195
C -0.634 5.274 -3.238
H -0.686 -0.295 3.959
H 1.756 -0.206 -1.160
H 0.867 1.530 -2.714
C -0.726 3.478 -1.646
H -1.109 -0.376 -0.131
O -1.629 -1.715 2.001
H -0.658 -1.280 -2.635
H -2.244 -2.405 1.720
C -0.352 -2.268 1.787
H -0.497 -3.747 -2.323
O -0.570 -2.822 -0.566
H 0.157 3.316 -3.608
H 0.320 0.097 0.773
N -1.380 4.244 -0.759
C 0.360 1.235 -1.799
C -1.299 6.072 -2.314
H -0.446 -3.880 2.994
C -0.035 -0.540 -0.038
H -1.544 7.101 -2.531
H 2.576 -2.628 2.326
C 2.451 -1.176 3.954
C -0.448 2.109 -1.190
H -1.416 -4.297 0.549
H 1.208 -2.281 0.334
C 0.155 -1.994 0.359
H -0.941 1.854 -0.261
H -0.349 5.666 -4.204
H -2.177 6.091 -0.353
SMILES: ON[C@@](O)(c1cc[nH]c1)[C@@H]1C[C@H](/C=C/c2ccccn2)COCO1

35
C13H13BrN4O3S
C 0.178 1.086 -0.765
C 0.262 -1.405 -0.593
H -0.772 1.143 -0.236
C -2.147 -1.283 0.319
N 2.313 0.973 2.137
C -0.839 -1.795 0.255
H -0.997 3.892 0.487
O 1.450 2.319 -2.452
H 2.189 2.141 -1.851
H 2.331 -2.047 -0.840
O -1.113 3.671 -0.440
N 0.243 3.524 -0.901
N 2.523 1.208 -0.104
H -1.088 -4.196 2.692
N 1.215 1.118 0.246
Br 4.972 1.203 1.210
C 0.281 2.296 -1.696
C -1.382 -3.387 2.038
H -0.871 -1.036 -2.909
C 1.116 0.969 1.571
H -0.558 2.246 -2.392
H -3.372 -3.257 2.797
C -3.037 -1.812 1.235
O -0.883 -0.228 -2.391
C -2.657 -2.857 2.092
C 0.250 -0.239 -1.534
C 3.123 1.123 1.071
H 1.175 -0.237 -2.116
S 1.163 -3.340 0.873
C 1.372 -2.155 -0.358
H 0.369 4.280 -1.567
H 0.172 0.853 2.076
H -4.044 -1.422 1.287
C -0.480 -2.849 1.117
H -2.455 -0.500 -0.359
SMILES: ON[C@@H](O)[C@@H]([C@H](O)c1csc2ccccc12)n1cnc(Br)n1

35
C13H13BrN4O3S
C 2.709 -0.180 -2.694
H -2.927 0.931 1.148
C -2.252 1.538 0.536
C 3.670 -1.143 -2.349
H -2.140 -1.057 -0.031
H -0.832 -2.952 0.904
H 4.100 -2.908 -1.202
H -2.342 0.410 -1.866
H -1.531 2.489 2.149
C 1.435 -0.222 -2.159
O -1.661 -0.272 -1.892
N -0.282 0.460 1.439
N -0.921 -0.134 2.482
C 0.088 -0.387 3.297
O -2.869 1.865 -0.683
Br -0.190 -1.198 4.943
H -2.988 4.300 1.232
H 0.686 0.497 -2.457
H 1.748 0.903 0.977
C 3.365 -2.161 -1.465
H -0.337 1.364 -0.404
N 1.313 -0.019 2.864
O -3.138 3.402 1.536
S 1.476 -3.361 0.214
C 2.080 -2.199 -0.918
C -1.315 -0.563 -0.556
C -0.131 -1.478 -0.542
H 4.658 -1.093 -2.784
H 2.967 0.598 -3.398
C -0.055 -2.573 0.258
H -3.652 2.377 -0.460
C 1.038 0.499 1.679
N -1.883 2.760 1.235
C 1.104 -1.239 -1.247
C -0.992 0.747 0.210
SMILES: ON[C@@H](O)[C@H]([C@@H](O)c1csc2ccccc12)n1cnc(Br)n1

22
C8H11NO2
H 3.015 -0.207 0.566
C -3.053 0.046 -0.295
C 0.972 -0.669 1.064
H -0.574 -2.255 -0.496
H 1.213 -1.726 0.959
H -4.061 0.227 -0.640
O 1.859 1.494 0.633
C -2.388 -1.119 -0.658
H 0.956 0.246 -1.406
C 2.012 0.131 0.294
H 1.081 -0.401 2.115
H 3.344 0.149 -2.280
C -1.091 -1.348 -0.210
H -0.621 1.473 1.590
H -2.876 -1.850 -1.287
H -2.927 1.884 0.807
O 2.793 0.760 -1.787
C -1.120 0.744 0.968
H 2.455 1.985 0.059
C -0.442 -0.422 0.607
C -2.415 0.976 0.520
N 1.863 -0.118 -1.123
SMILES: ON[C@@H](O)Cc1ccccc1

26
C9H8ClF3N2O3
H -2.690 3.492 -2.532
O -1.958 0.384 -2.426
O -0.921 2.170 -3.507
C 0.925 0.264 0.676
H -0.319 2.195 -2.754
N -0.961 0.463 -1.462
C 2.082 -1.210 2.205
C 0.168 -0.809 0.202
F 2.590 -1.862 4.413
N -2.656 2.587 -2.076
F 4.077 -2.251 2.904
C 3.121 -1.397 3.279
C 0.368 -2.077 0.741
C 1.870 0.058 1.666
H 0.763 1.252 0.271
H -4.043 1.957 -0.955
C -0.839 -0.650 -0.848
C 1.319 -2.278 1.733
H -0.212 -2.920 0.393
H 2.453 0.887 2.035
Cl 1.517 -3.876 2.350
F 3.724 -0.241 3.576
O -4.028 2.243 -1.871
H -1.473 -1.494 -1.107
C -2.106 1.654 -3.035
H -2.772 1.461 -3.874
SMILES: ON[C@@H](O)O/N=C/c1ccc(C(F)(F)F)c(Cl)c1

42
C13H21N5O2S
H 1.781 -2.068 1.577
H -0.819 -1.511 2.506
H 1.748 -3.727 -0.391
C -1.044 1.127 -2.497
H -2.081 0.155 0.553
C 0.926 -2.257 -1.752
H -2.072 1.423 -2.707
H 2.396 0.965 1.135
C 0.840 -0.506 0.479
H 1.301 -2.758 -2.645
H 0.195 -2.491 0.932
C 0.312 -0.018 -0.936
C -1.013 -0.514 2.113
C 1.736 -2.643 -0.524
H -1.571 -0.555 -1.469
N -1.062 0.300 -1.269
S -1.879 1.194 5.453
H -2.859 -2.251 0.632
C -2.080 2.245 4.125
N 0.938 -0.820 -1.997
N -2.162 -0.601 1.238
H -2.418 3.266 4.215
C 2.040 0.467 0.237
H 1.803 3.030 -1.740
H -0.197 2.905 -3.328
H 1.889 -0.518 -2.163
H 1.809 1.561 -2.712
N -1.782 1.677 2.989
H -0.113 -2.571 -1.618
N -1.384 -0.046 4.488
C 1.091 1.265 -0.681
H 2.870 -0.019 -0.274
H -0.677 0.540 -3.343
O 0.151 0.085 1.580
C -1.397 0.390 3.250
H -0.630 3.053 -1.630
O -2.042 -1.791 0.430
H 2.773 -2.327 -0.668
C 1.128 -1.977 0.705
C -0.178 2.387 -2.368
H 0.462 1.839 0.001
C 1.270 2.098 -1.928
SMILES: ON[C@@H](O[C@@]12CCCN[C@@]13NCCC[C@@H]3C2)c1ncsn1